**Vibrations (computed, isolated molecules, harmonic)**

**N#C[C@@H]1COC[C@@H]2[C@H]1[N@@]2CCO, C8H12N2O2**

Frequencies (harmonic, cm-1): 45, 76, 97, 122, 154, 184, 287, 290, 331, 352, 409, 430, 452, 458, 539, 567, 628, 784, 807, 835, 853, 900, 910, 959, 974, 988, 1029, 1059, 1070, 1104, 1124, 1140, 1150, 1162, 1192, 1240, 1244, 1266, 1290, 1305, 1316, 1344, 1376, 1378, 1386, 1408, 1422, 1444, 1467, 1495, 1497, 1504, 1518, 2294, 2982, 2997, 3013, 3032, 3054, 3088, 3107, 3120, 3131, 3139, 3146, 3797
Zero-point energy: 528 kJ/mol
Entropy at 298.15 K (vibrations below 60 cm^-1 counted as 60): 437.6 J/(mol K)
Rotational constants (GHz): 1.515, 0.607, 0.529

**N#C[C@@H]1COC[C@@H]2[C@H]1[N@]2CCO, C8H12N2O2**

Frequencies (harmonic, cm-1): 48, 86, 108, 139, 148, 192, 238, 272, 342, 409, 424, 467, 486, 491, 519, 542, 594, 722, 750, 799, 881, 914, 929, 955, 1015, 1021, 1025, 1054, 1077, 1106, 1119, 1141, 1157, 1166, 1192, 1238, 1262, 1282, 1304, 1309, 1332, 1347, 1368, 1381, 1388, 1395, 1427, 1445, 1450, 1498, 1508, 1509, 1517, 2294, 2993, 3007, 3010, 3033, 3064, 3090, 3095, 3105, 3126, 3146, 3163, 3781
Zero-point energy: 529 kJ/mol
Entropy at 298.15 K (vibrations below 60 cm^-1 counted as 60): 434.6 J/(mol K)
Rotational constants (GHz): 1.627, 0.604, 0.510

**N#C[C@@H]1CSC(Br)(Br)S1, C4H3Br2NS2**

Frequencies (harmonic, cm-1): 32, 95, 136, 146, 170, 221, 235, 265, 284, 398, 427, 502, 612, 651, 695, 765, 773, 821, 847, 983, 1021, 1164, 1204, 1272, 1331, 1464, 2290, 3068, 3088, 3139
Zero-point energy: 168 kJ/mol
Entropy at 298.15 K (vibrations below 60 cm^-1 counted as 60): 429.1 J/(mol K)
Rotational constants (GHz): 0.847, 0.501, 0.390

**N#C[C@@H]1CS[C@](C#Cc2ccccn2)(C[C@@H](O)F)O[C@H]1C#N, C15H12FN3O2S**

Frequencies (harmonic, cm-1): 17, 32, 36, 50, 53, 74, 97, 109, 116, 127, 139, 154, 192, 230, 260, 274, 310, 317, 326, 333, 360, 376, 407, 413, 456, 472, 501, 509, 533, 549, 563, 568, 595, 628, 644, 667, 720, 755, 767, 793, 794, 840, 888, 909, 923, 930, 962, 988, 998, 1009, 1020, 1029, 1055, 1065, 1069, 1083, 1117, 1135, 1156, 1169, 1185, 1220, 1234, 1244, 1268, 1301, 1316, 1317, 1322, 1332, 1338, 1374, 1388, 1399, 1463, 1469, 1478, 1489, 1504, 1612, 1632, 2286, 2298, 2300, 3055, 3062, 3063, 3080, 3092, 3133, 3142, 3178, 3195, 3207, 3216, 3843
Zero-point energy: 650 kJ/mol
Entropy at 298.15 K (vibrations below 60 cm^-1 counted as 60): 624.4 J/(mol K)
Rotational constants (GHz): 0.361, 0.189, 0.140

**N#C[C@@H]1CS[C@@H](C(=O)N[C@H]2CC[C@H]2OC[C@@H]2CN[C@@H](O)[C@H]2CN)C1, C16H26N4O3S**

Frequencies (harmonic, cm-1): 12, 25, 32, 45, 53, 62, 72, 89, 107, 108, 119, 144, 152, 171, 189, 197, 222, 226, 248, 267, 272, 292, 312, 320, 349, 396, 414, 425, 448, 483, 499, 507, 578, 587, 622, 641, 667, 676, 693, 705, 728, 736, 762, 769, 779, 809, 829, 843, 859, 878, 898, 906, 913, 917, 944, 946, 956, 966, 973, 985, 998, 1007, 1017, 1032, 1033, 1058, 1067, 1098, 1104, 1116, 1124, 1135, 1143, 1148, 1160, 1170, 1185, 1194, 1211, 1221, 1224, 1236, 1240, 1248, 1254, 1262, 1269, 1278, 1281, 1293, 1296, 1301, 1310, 1331, 1332, 1357, 1362, 1375, 1376, 1380, 1387, 1401, 1405, 1422, 1435, 1449, 1483, 1484, 1499, 1502, 1503, 1510, 1515, 1525, 1566, 1658, 1733, 2292, 2990, 3009, 3015, 3030, 3042, 3054, 3063, 3067, 3072, 3072, 3073, 3080, 3082, 3083, 3086, 3086, 3086, 3128, 3140, 3140, 3158, 3426, 3494, 3518, 3569, 3600
Zero-point energy: 1124 kJ/mol
Entropy at 298.15 K (vibrations below 60 cm^-1 counted as 60): 683.4 J/(mol K)
Rotational constants (GHz): 0.273, 0.168, 0.117

**N#C[C@@H]1CS[C@H](C(=O)N[C@H]2CC[C@@H]2OC[C@@H]2CN[C@H](O)[C@H]2CN)C1, C16H26N4O3S**

Frequencies (harmonic, cm-1): 14, 19, 44, 50, 54, 59, 78, 90, 98, 120, 126, 136, 146, 160, 182, 204, 209, 221, 237, 269, 273, 286, 312, 340, 350, 370, 393, 427, 430, 441, 460, 483, 487, 517, 527, 536, 601, 614, 615, 670, 699, 752, 765, 778, 800, 819, 841, 846, 852, 882, 888, 895, 913, 935, 938, 948, 951, 970, 972, 1000, 1015, 1026, 1036, 1043, 1047, 1061, 1083, 1088, 1100, 1120, 1124, 1129, 1143, 1150, 1157, 1167, 1189, 1213, 1216, 1230, 1233, 1242, 1244, 1248, 1258, 1263, 1271, 1275, 1281, 1285, 1292, 1298, 1309, 1326, 1329, 1338, 1347, 1352, 1369, 1380, 1383, 1396, 1404, 1418, 1435, 1442, 1488, 1489, 1490, 1504, 1509, 1512, 1514, 1525, 1567, 1659, 1719, 2293, 2971, 2986, 2994, 3035, 3042, 3053, 3053, 3065, 3066, 3068, 3068, 3077, 3078, 3084, 3092, 3114, 3114, 3134, 3140, 3142, 3153, 3498, 3536, 3573, 3583, 3740
Zero-point energy: 1122 kJ/mol
Entropy at 298.15 K (vibrations below 60 cm^-1 counted as 60): 691.6 J/(mol K)
Rotational constants (GHz): 0.324, 0.125, 0.102